**Geometry, computed (gas phase, Å, at the energy minimum)**

O=C(NCn1ccc(/C=C\c2cccc(Br)c2)c1)C1CCC1, C18H19BrN2O

Rotational constants (GHz): 0.300, 0.186, 0.131

41
O=C(NCn1ccc(/C=C\c2cccc(Br)c2)c1)C1CCC1 C18H19BrN2O
H 2.514 2.020 -2.506
C 0.763 -1.583 -3.738
C 1.552 0.762 4.633
H -0.607 0.179 3.176
C 0.710 0.705 -2.699
H 1.001 3.291 -0.632
H -2.390 -4.113 -0.206
C 1.125 -0.289 -3.685
C 0.314 1.673 4.493
H -0.476 1.593 5.236
H 1.769 -0.375 2.672
N -0.467 1.857 -1.195
C -0.361 1.963 1.995
H 0.598 2.716 4.364
C -0.736 -2.771 -0.497
C -1.458 2.109 -0.174
H 1.106 -2.171 -4.581
C 1.542 0.600 3.098
C -1.081 -3.169 -3.198
C -0.505 0.793 -2.053
H -1.471 3.171 0.050
C 1.508 1.782 -2.206
H -2.679 -4.489 -2.643
C -0.083 -2.296 -2.762
H -1.391 0.188 -2.140
H -1.222 -3.322 -4.259
O 0.026 3.116 1.915
H 1.797 0.065 -4.458
N -1.190 1.410 1.057
H 0.885 -1.472 -1.023
C -1.905 -3.823 -2.288
H -2.426 1.801 -0.560
H -1.320 0.410 1.080
C -1.750 -3.622 -0.922
H 2.443 1.182 5.092
C 0.105 -2.125 -1.385
H 2.151 1.364 2.616
C 0.766 2.456 -1.268
Br -0.514 -2.458 1.361
C 0.054 1.044 3.109
H 1.303 -0.176 5.128

O=C(NCn1cncn1)OC(=O)OCCCl, C7H9ClN4O4

Rotational constants (GHz): 1.195, 0.164, 0.155

25
O=C(NCn1cncn1)OC(=O)OCCCl C7H9ClN4O4
C -2.749 2.549 1.198
H -2.570 2.494 2.258
H 2.430 -3.092 -1.218
H -2.820 -0.074 1.791
O 1.063 -0.209 1.229
H 4.575 -0.949 -0.819
C 1.536 -0.675 0.059
C 3.547 -1.264 -0.966
H -3.256 3.751 -1.642
H -3.177 -0.536 0.107
N -1.179 -0.315 0.560
O -0.536 0.578 2.544
C -2.551 0.073 0.750
C -0.284 0.062 1.494
Cl 4.426 -3.315 -2.435
O 2.846 -0.794 0.201
N -2.935 3.636 0.477
H -0.837 -0.585 -0.351
H 3.136 -0.798 -1.857
N -2.797 1.455 0.415
C -3.081 3.134 -0.779
C 3.452 -2.771 -1.051
O 0.910 -0.935 -0.936
H 3.853 -3.238 -0.156
N -3.001 1.820 -0.873

O=C(NCn1cnnc1)c1ncn[nH]1, C6H7N7O

Rotational constants (GHz): 1.848, 0.332, 0.325

21
O=C(NCn1cnnc1)c1ncn[nH]1 C6H7N7O
H -1.324 0.118 -0.834
N -0.717 2.409 -1.202
C -0.386 -1.774 -0.458
C 0.682 0.378 -0.744
H -2.447 -2.517 1.376
C -1.448 -2.382 1.753
O 1.804 -0.060 -0.558
N -0.445 -0.369 -0.754
H -1.053 4.500 -1.559
N 0.948 3.938 -1.271
N -1.080 -2.511 2.997
H 2.421 2.544 -0.901
H 1.666 -1.748 1.511
C 0.668 -1.997 1.826
N -0.385 -2.064 0.959
N 1.438 2.710 -1.031
C -0.353 3.708 -1.366
C 0.444 1.815 -0.994
N 0.282 -2.262 3.044
H 0.528 -2.171 -0.890
H -1.244 -2.268 -0.905